## Computed heats of reaction (gas phase, 298.15 K, ±3 kJ/mol)

reaction	type	reaction enthalpy (kJ/mol)	Gibbs energy of reaction (kJ/mol)
NCCOC(=O)C(N)C1CC1 + ClCl (chlorine) = NC(Cl)COC(=O)C(N)C1CC1 + Cl (hydrogen chloride)	chlorination of a saturated carbon	-141	-137
NCCOC(=O)C(N)CO = NCCOC(=O)C(N)C=O + [H][H] (hydrogen)	loss of hydrogen from the alcohol	84	48
NCCOC(=O)C(N)Cc1ccccc1 + ClCl (chlorine) = NCC(Cl)OC(=O)C(N)Cc1ccccc1 + Cl (hydrogen chloride)	chlorination of a saturated carbon	-126	-121